## Reaction enthalpies from bond strengths, calculated (gas phase, 298.15 K, bond dissociation enthalpies in kcal/mol, from a machine-learned potential, ±0.5 kcal/mol)

C=NC(=O)CC1CC1 + C (methane) -> C=NC(=O)CC + C1CC1 (cyclopropane): ΔH 5.3 kcal/mol
  broken: C-C in C=NC(=O)CC1CC1 93.3, C-H in C (methane) 104.7
  formed: C-C in C=NC(=O)CC 84.0, C-H in C1CC1 (cyclopropane) 108.7

CCC(C)(C)C=O + O (water) -> CC(C)(O)C=O + CC (ethane): ΔH 6.9 kcal/mol
  broken: C-C in CCC(C)(C)C=O 74.9, O-H in O (water) 118.6
  formed: C-O in CC(C)(O)C=O 85.6, C-H in CC (ethane) 101.0

CC(=O)CC1C=C1 + OO (hydrogen peroxide) -> O=C(O)CC1C=C1 + CO (methanol): ΔH -66.9 kcal/mol
  broken: C-C in CC(=O)CC1C=C1 83.8, O-O in OO (hydrogen peroxide) 50.1
  formed: C-O in O=C(O)CC1C=C1 109.0, C-O in CO (methanol) 91.8